Bond dissociation enthalpies of FC(F)C1CCN1 (computed, gas phase, 298.15 K, from a machine-learned potential, ±1.8 kJ/mol):

bond  radicals formed       bond dissociation enthalpy (kJ/mol)
C-F   [F] + F[CH]C1CCN1     507
C-C   F[CH]F + [CH]1CCN1    389
C-H   F[C](F)C1CCN1 + [H]   427
C-H   FC(F)[C]1CCN1 + [H]   397
C-H   FC(F)C1[CH]CN1 + [H]  427
C-H   FC(F)C1C[CH]N1 + [H]  396
N-H   FC(F)C1CC[N]1 + [H]   402